**Conformers (calculated, gas phase, atoms numbered as in the SMILES, hydrogens last, machine-learned potential, ±0.1 kcal/mol)**

C=C[C@@H](CCl)O/C=C/c1ccccc1:

conformer,shape,ΔE (kcal/mol)
1,C1-C2-C3-C4 -110°; C2-C3-C4-Cl5 -169°; C2-C3-O6-C7 83°; C3-O6-C7-C8 -9°; C7-C8-C9-C10 -26°,0.00
2,C1-C2-C3-C4 105°; C2-C3-C4-Cl5 -69°; C2-C3-O6-C7 77°; C3-O6-C7-C8 -3°; C7-C8-C9-C10 -26°,0.33
3,C1-C2-C3-C4 107°; C2-C3-C4-Cl5 -76°; C2-C3-O6-C7 161°; C3-O6-C7-C8 -1°; C7-C8-C9-C10 156°,0.72
4,C1-C2-C3-C4 119°; C2-C3-C4-Cl5 -174°; C2-C3-O6-C7 73°; C3-O6-C7-C8 170°; C7-C8-C9-C10 160°,1.02
5,C1-C2-C3-C4 14°; C2-C3-C4-Cl5 -83°; C2-C3-O6-C7 156°; C3-O6-C7-C8 2°; C7-C8-C9-C10 27°,1.20

C=C[C@@H](CCl)O/C=C\c1ccccc1:

conformer,shape,ΔE (kcal/mol)
1,C1-C2-C3-C4 -112°; C2-C3-C4-Cl5 -171°; C2-C3-O6-C7 81°; C3-O6-C7-C8 -160°; C7-C8-C9-C10 173°,0.00
2,C1-C2-C3-C4 -124°; C2-C3-C4-Cl5 -68°; C2-C3-O6-C7 157°; C3-O6-C7-C8 170°; C7-C8-C9-C10 -2°,0.43
3,C1-C2-C3-C4 115°; C2-C3-C4-Cl5 -176°; C2-C3-O6-C7 70°; C3-O6-C7-C8 177°; C7-C8-C9-C10 -10°,0.44
4,C1-C2-C3-C4 117°; C2-C3-C4-Cl5 -176°; C2-C3-O6-C7 72°; C3-O6-C7-C8 180°; C7-C8-C9-C10 170°,0.46
5,C1-C2-C3-C4 112°; C2-C3-C4-Cl5 58°; C2-C3-O6-C7 163°; C3-O6-C7-C8 158°; C7-C8-C9-C10 -4°,1.68

CN(C)[C@@H]1C[C@@H]2[C@@H](CSC[C@@H]2OC[C@H]2CC[C@@H](C)CC2)C[C@H]1O:

conformer,shape,ΔE (kcal/mol)
1,C1-N2-C4-C5 -48°; C10-C11-O12-C13 93°; C11-O12-C13-C14 -165°; O12-C13-C14-C15 -55°; C21-C22-O23-H58 -47°,0.00
2,C1-N2-C4-C5 49°; C10-C11-O12-C13 105°; C11-O12-C13-C14 -79°; O12-C13-C14-C15 179°; C21-C22-O23-H58 152°; hydrogen bond O23-H···N2 2.14 Å,0.06
3,C1-N2-C4-C5 -167°; C10-C11-O12-C13 80°; C11-O12-C13-C14 176°; O12-C13-C14-C15 175°; C21-C22-O23-H58 -47°,0.37
4,C1-N2-C4-C5 51°; C10-C11-O12-C13 73°; C11-O12-C13-C14 174°; O12-C13-C14-C15 -57°; C21-C22-O23-H58 168°,2.53
5,C1-N2-C4-C5 -177°; C10-C11-O12-C13 164°; C11-O12-C13-C14 -172°; O12-C13-C14-C15 67°; C21-C22-O23-H58 175°,4.41

CN(C)[C@@H]1C[C@@H]2[C@H](CSC[C@@H]2OC[C@H]2CC[C@H](C)CC2)C[C@@H]1O:

conformer,shape,ΔE (kcal/mol)
1,C1-N2-C4-C5 -56°; C10-C11-O12-C13 158°; C11-O12-C13-C14 -87°; O12-C13-C14-C15 177°; C21-C22-O23-H58 -159°; hydrogen bond O23-H···N2 2.27 Å,0.00
2,C1-N2-C4-C5 -53°; C10-C11-O12-C13 79°; C11-O12-C13-C14 117°; O12-C13-C14-C15 -64°; C21-C22-O23-H58 178°,1.56
3,C1-N2-C4-C5 -176°; C10-C11-O12-C13 81°; C11-O12-C13-C14 -173°; O12-C13-C14-C15 61°; C21-C22-O23-H58 -161°; hydrogen bond O23-H···N2 2.28 Å,1.70
4,C1-N2-C4-C5 -159°; C10-C11-O12-C13 163°; C11-O12-C13-C14 169°; O12-C13-C14-C15 60°; C21-C22-O23-H58 62°,3.48
5,C1-N2-C4-C5 37°; C10-C11-O12-C13 81°; C11-O12-C13-C14 180°; O12-C13-C14-C15 177°; C21-C22-O23-H58 164°,3.96

CN(C)[C@@H]1C[C@@H]2[C@H](CSC[C@@H]2OC[C@H]2CC[C@H](C)CC2)C[C@H]1O:

conformer,shape,ΔE (kcal/mol)
1,C1-N2-C4-C5 -76°; C10-C11-O12-C13 66°; C11-O12-C13-C14 177°; O12-C13-C14-C15 61°; C21-C22-O23-H58 -66°,0.00
2,C1-N2-C4-C5 -74°; C10-C11-O12-C13 172°; C11-O12-C13-C14 -56°; O12-C13-C14-C15 -178°; C21-C22-O23-H58 166°,0.46
3,C1-N2-C4-C5 166°; C10-C11-O12-C13 125°; C11-O12-C13-C14 175°; O12-C13-C14-C15 176°; C21-C22-O23-H58 56°,0.71
4,C1-N2-C4-C5 168°; C10-C11-O12-C13 69°; C11-O12-C13-C14 167°; O12-C13-C14-C15 177°; C21-C22-O23-H58 177°,1.90
5,C1-N2-C4-C5 -176°; C10-C11-O12-C13 70°; C11-O12-C13-C14 -178°; O12-C13-C14-C15 56°; C21-C22-O23-H58 -176°,5.55

CN(C)[C@@H]1C[C@H]2[C@@H](CSC[C@@H]2OC[C@H]2CC[C@H](C)CC2)C[C@H]1O:

conformer,shape,ΔE (kcal/mol)
1,C1-N2-C4-C5 49°; C10-C11-O12-C13 78°; C11-O12-C13-C14 105°; O12-C13-C14-C15 -68°; C21-C22-O23-H58 156°; hydrogen bond O23-H···N2 2.18 Å,0.00
2,C1-N2-C4-C5 50°; C10-C11-O12-C13 59°; C11-O12-C13-C14 178°; O12-C13-C14-C15 53°; C21-C22-O23-H58 159°; hydrogen bond O23-H···N2 2.17 Å,3.86
3,C1-N2-C4-C5 50°; C10-C11-O12-C13 157°; C11-O12-C13-C14 177°; O12-C13-C14-C15 -68°; C21-C22-O23-H58 158°; hydrogen bond O23-H···N2 2.17 Å,4.95
4,C1-N2-C4-C5 -163°; C10-C11-O12-C13 79°; C11-O12-C13-C14 -180°; O12-C13-C14-C15 -62°; C21-C22-O23-H58 -61°,6.73
5,C1-N2-C4-C5 50°; C10-C11-O12-C13 -62°; C11-O12-C13-C14 -117°; O12-C13-C14-C15 -177°; C21-C22-O23-H58 154°; hydrogen bond O23-H···N2 2.16 Å,7.97